A relaxed molecule: calculated positions (bohr); atoms in no particular order

atom x y z
O1 2.067 -2.197 0.211
H2 5.882 2.805 -0.527
H3 3.685 0.181 2.838
C4 5.948 -0.512 -2.713
H5 -3.118 -6.384 -1.877
C6 0.285 3.727 2.781
C7 -0.635 2.342 -1.399
H8 5.156 -2.360 -3.054
H9 -1.311 -3.719 -2.637
N10 -3.164 5.607 0.498
C11 2.971 0.237 0.891
H12 -2.793 -5.195 2.813
H13 1.084 -3.066 3.912
H14 -0.271 1.150 -3.018
C15 0.454 -3.211 1.966
C16 0.848 2.149 0.767
H17 -6.454 -3.718 -0.601
C18 -2.724 -4.438 -1.329
H19 -4.777 -1.195 -1.038
C20 5.086 0.947 -0.857
N21 -5.054 -2.979 -1.674
H22 1.363 3.644 4.515
H23 -2.195 6.664 4.104
C24 -1.690 -4.351 1.309
C25 -2.601 4.074 -1.435
H26 7.469 0.128 -3.914
H27 -3.793 4.246 -3.088
C28 -1.720 5.419 2.552

Bonds of each atom but hydrogen, with their lengths:
O1: C11 2.684, C15 2.590
C4: H8 2.039, C20 2.513, H26 2.041
C6: C16 2.620, H22 2.043, C28 2.634
C7: H14 2.043, C16 2.632, C25 2.620
N10: C25 2.531, C28 2.518
C11: O1 2.684, H3 2.075, C16 2.860, C20 2.834
C15: O1 2.590, H13 2.051, C24 2.516
C16: C6 2.620, C7 2.632, C11 2.860
C18: H5 2.060, H9 2.055, N21 2.771, C24 2.835
C20: H2 2.048, C4 2.513, C11 2.834
N21: H17 1.912, C18 2.771, H19 1.914
C24: H12 2.047, C15 2.516, C18 2.835
C25: C7 2.620, N10 2.531, H27 2.045
C28: C6 2.634, N10 2.518, H23 2.046

Double bonds: C4=C20, C15=C24
Aromatic bonds: C6:C16, C6:C28, C7:C16, C7:C25, N10:C25, N10:C28

SMILES: C=C[C@H](O/C=C\CN)c1ccncc1

Atoms in the order of the SMILES: C4, C20, C11, O1, C15, C24, C18, N21, C16, C7, C25, N10, C28, C6